Electron affinities of radicals (computed, gas phase, 298.15 K, ±2 kJ/mol)

radical,anion,electron affinity (kJ/mol)
[NH]c1ccc(C=CC(=O)O)cc1,[NH-]c1ccc(C=CC(=O)O)cc1,235
Nc1ccc(C=CC([O])=O)cc1,Nc1ccc(C=CC(=O)[O-])cc1,327